Enthalpies of isomers, computed (gas phase, 298.15 K)

C10H16O2 (±0.9 kJ/mol):

{"isomer": "CC(=O)[C@@H]1CC[C@@H](C(C)=O)CC1", "delta_h_relative_to_the_lowest_isomer_listed_kj_per_mol": 0}
{"isomer": "CC(=O)[C@@H]1CC[C@H](C(C)=O)CC1", "delta_h_relative_to_the_lowest_isomer_listed_kj_per_mol": 2}

C15H23N5O3S (±1.4 kJ/mol):

{"isomer": "O=C(N[C@H]1CCOC[C@H]1NO)[C@@H]1Sc2[nH]nnc2[C@H]2CCCC[C@@H]12", "delta_h_relative_to_the_lowest_isomer_listed_kj_per_mol": 0}
{"isomer": "O=C(N[C@H]1CCOC[C@H]1NO)[C@H]1Sc2[nH]nnc2[C@@H]2CCCC[C@H]21", "delta_h_relative_to_the_lowest_isomer_listed_kj_per_mol": 1}
{"isomer": "O=C(N[C@H]1CCOC[C@H]1NO)[C@H]1Sc2[nH]nnc2[C@@H]2CCCC[C@@H]21", "delta_h_relative_to_the_lowest_isomer_listed_kj_per_mol": 28}
{"isomer": "O=C(N[C@H]1CCOC[C@H]1NO)[C@H]1Sc2[nH]nnc2[C@H]2CCCC[C@@H]12", "delta_h_relative_to_the_lowest_isomer_listed_kj_per_mol": 35}

C7H13NO4Si (±1 kJ/mol):

{"isomer": "C[Si](C)(C)[C@H]1C(=O)OC[C@@H]1[N+](=O)[O-]", "delta_h_relative_to_the_lowest_isomer_listed_kj_per_mol": 0}
{"isomer": "C[Si](C)(C)[C@H]1C(=O)OC[C@H]1[N+](=O)[O-]", "delta_h_relative_to_the_lowest_isomer_listed_kj_per_mol": 6}

C9H14O3 (±2 kJ/mol):

{"isomer": "CC(=O)C1(C(=O)O)CCCCC1", "delta_h_relative_to_the_lowest_isomer_listed_kj_per_mol": 0}
{"isomer": "COC(=O)C1(C=O)CCCCC1", "delta_h_relative_to_the_lowest_isomer_listed_kj_per_mol": 70}
{"isomer": "COc1cc(O)c(C(C)(C)C)o1", "delta_h_relative_to_the_lowest_isomer_listed_kj_per_mol": 188}
{"isomer": "C#C[C@H](O)C(=O)OCC(C)(C)C", "delta_h_relative_to_the_lowest_isomer_listed_kj_per_mol": 233}
{"isomer": "C#CCOC(=O)[C@H](O)C(C)(C)C", "delta_h_relative_to_the_lowest_isomer_listed_kj_per_mol": 233}
{"isomer": "O=C(OCC1CC1)[C@H](O)C1CC1", "delta_h_relative_to_the_lowest_isomer_listed_kj_per_mol": 235}

C14H17NO2 (±3 kJ/mol):

{"isomer": "CC(C)(C)[C@H]1C(=O)NC(=O)[C@@H]1c1ccccc1", "delta_h_relative_to_the_lowest_isomer_listed_kj_per_mol": 0}
{"isomer": "CC(C)CC(=O)C[C@H](O)c1ccc(C#N)cc1", "delta_h_relative_to_the_lowest_isomer_listed_kj_per_mol": 129}
{"isomer": "CC(=O)N[C@H]1CCC=C[C@H]1Oc1ccccc1", "delta_h_relative_to_the_lowest_isomer_listed_kj_per_mol": 136}
{"isomer": "CC(=O)[C@H](O)C[C@@](C)(CC#N)c1ccccc1", "delta_h_relative_to_the_lowest_isomer_listed_kj_per_mol": 136}
{"isomer": "C=CCC(Cc1ccc(C#N)cc1)(OC)OC", "delta_h_relative_to_the_lowest_isomer_listed_kj_per_mol": 264}
{"isomer": "C=Cc1cc(CCO)cc(CC(=O)N2CC2)c1", "delta_h_relative_to_the_lowest_isomer_listed_kj_per_mol": 274}

C7H13NO3 (±0.9 kJ/mol):

{"isomer": "CN(C)[C@H]1C(=O)OC[C@@H]1CO", "delta_h_relative_to_the_lowest_isomer_listed_kj_per_mol": 0}
{"isomer": "CN(C)[C@H]1C(=O)OC[C@H]1CO", "delta_h_relative_to_the_lowest_isomer_listed_kj_per_mol": 10}

C10H19NO (±0.9 kJ/mol):

{"isomer": "CC(=O)NC/C=C/CC(C)(C)C", "delta_h_relative_to_the_lowest_isomer_listed_kj_per_mol": 0}
{"isomer": "CC(=O)NC/C=C\\CC(C)(C)C", "delta_h_relative_to_the_lowest_isomer_listed_kj_per_mol": 4}

C15H17FO (±3 kJ/mol):

{"isomer": "O=C1[C@H](c2ccc(F)cc2)CC[C@H]1C1CCC1", "delta_h_relative_to_the_lowest_isomer_listed_kj_per_mol": 0}
{"isomer": "C=C/C=C(\\C(=O)c1ccc(F)cc1)C(C)(C)C", "delta_h_relative_to_the_lowest_isomer_listed_kj_per_mol": 15}
{"isomer": "C#Cc1cc(F)cc2c1[C@H](OC)C[C@@H](C)CC2", "delta_h_relative_to_the_lowest_isomer_listed_kj_per_mol": 109}
{"isomer": "C=CO[C@H](/C=C/c1ccc(F)cc1)C1CCC1", "delta_h_relative_to_the_lowest_isomer_listed_kj_per_mol": 141}
{"isomer": "C=C[C@H](O/C=C\\c1ccc(F)cc1)C1CCC1", "delta_h_relative_to_the_lowest_isomer_listed_kj_per_mol": 144}
{"isomer": "C=CO[C@H](/C=C/C1CCC1)c1ccc(F)cc1", "delta_h_relative_to_the_lowest_isomer_listed_kj_per_mol": 156}